**Computed vibrations (isolated molecules, harmonic)**

**CN(C)[C@@H]1CCC[C@@H]([N+](=O)[O-])N1, C7H15N3O2**

Harmonic vibrations (cm^-1): 32, 65, 82, 126, 181, 220, 240, 253, 292, 332, 343, 401, 421, 440, 486, 523, 545, 566, 602, 761, 794, 829, 852, 870, 893, 929, 950, 1012, 1068, 1072, 1088, 1104, 1120, 1134, 1174, 1187, 1215, 1224, 1264, 1299, 1326, 1328, 1341, 1370, 1381, 1392, 1398, 1410, 1436, 1448, 1477, 1480, 1490, 1493, 1503, 1506, 1511, 1522, 1538, 1603, 2944, 2989, 2996, 3031, 3054, 3065, 3074, 3088, 3089, 3095, 3111, 3126, 3138, 3140, 3549
Zero-point energy: 618.7 kJ/mol
Entropy at 298.15 K (vibrations below 60 cm^-1 counted as 60): 448.3 J/(mol K)
Rotational constants (GHz): 1.551, 0.702, 0.561

**CCOC[C@@H](Oc1nnno1)c1scc(C)c1NO, C10H14N4O4S**

Harmonic vibrations (cm^-1): 23, 40, 45, 48, 73, 90, 103, 139, 153, 171, 175, 185, 212, 223, 245, 260, 276, 298, 315, 321, 373, 457, 466, 484, 529, 557, 565, 585, 646, 674, 681, 686, 725, 745, 766, 777, 778, 825, 877, 886, 895, 963, 1016, 1020, 1024, 1041, 1048, 1062, 1063, 1114, 1120, 1147, 1159, 1186, 1196, 1199, 1260, 1308, 1311, 1323, 1365, 1393, 1399, 1416, 1419, 1423, 1447, 1452, 1462, 1489, 1492, 1493, 1500, 1510, 1535, 1537, 1553, 1618, 1644, 3004, 3024, 3028, 3051, 3057, 3090, 3091, 3132, 3133, 3137, 3178, 3240, 3551, 3625
Zero-point energy: 666.4 kJ/mol
Entropy at 298.15 K (vibrations below 60 cm^-1 counted as 60): 591.2 J/(mol K)
Rotational constants (GHz): 0.425, 0.267, 0.202

**C[Si](C)(C)[C@@H]1C[C@@H](NC(=O)c2ccc([N+](=O)[O-])cc2)[C@@H]1C(F)F, C15H20F2N2O3Si**

Harmonic vibrations (cm^-1): 20, 21, 37, 46, 55, 68, 83, 89, 104, 113, 125, 141, 148, 158, 166, 180, 187, 194, 218, 220, 238, 259, 260, 291, 332, 343, 391, 418, 426, 442, 477, 493, 514, 543, 552, 572, 636, 655, 661, 685, 688, 697, 705, 726, 733, 747, 776, 795, 805, 833, 854, 856, 864, 869, 874, 886, 892, 952, 964, 989, 997, 1008, 1034, 1044, 1064, 1086, 1114, 1121, 1133, 1144, 1170, 1195, 1199, 1203, 1232, 1260, 1268, 1284, 1288, 1291, 1298, 1308, 1322, 1345, 1359, 1385, 1387, 1420, 1432, 1433, 1457, 1461, 1464, 1470, 1474, 1480, 1503, 1521, 1549, 1588, 1649, 1654, 1727, 3024, 3029, 3032, 3040, 3050, 3062, 3091, 3099, 3105, 3106, 3108, 3110, 3135, 3140, 3141, 3192, 3214, 3237, 3237, 3643
Zero-point energy: 883.3 kJ/mol
Entropy at 298.15 K (vibrations below 60 cm^-1 counted as 60): 698.4 J/(mol K)
Rotational constants (GHz): 0.694, 0.081, 0.076